Computed bond strengths (gas phase, 298.15 K, ±2 kJ/mol):

O=CC1C=CCCC1

bond: radicals formed, bond dissociation enthalpy (kJ/mol)
- C-C: formyl radical ([CH]=O) + [CH]1C=CCCC1, 282.1
- C-H: O=C[C]1C=CCCC1 + hydrogen atom ([H]), 312.6
- C-H: O=CC1C=C[CH]CC1 + hydrogen atom ([H]), 351.7
- C-H: O=[C]C1C=CCCC1 + hydrogen atom ([H]), 371.9
- C-H: O=CC1[CH]CCC=C1 + hydrogen atom ([H]), 414.4
- C-H: O=CC1C=CC[CH]C1 + hydrogen atom ([H]), 414.5
- C-H: O=CC1C=[C]CCC1 + hydrogen atom ([H]), 456.6
- C-H: O=CC1[C]=CCCC1 + hydrogen atom ([H]), 459.2

CC(=O)Oc1ccnc(Cc2ccccc2)n1

- C-H: CC(=O)Oc1ccnc([CH]c2ccccc2)n1 + hydrogen atom ([H]), 344.4
- C-O: acetyl radical (C[C]=O) + [O]c1ccnc(Cc2ccccc2)n1, 356.5
- C-C: CC(=O)Oc1ccn[c]n1 + benzyl radical ([CH2]c1ccccc1), 378.8
- C-C: methyl radical ([CH3]) + O=[C]Oc1ccnc(Cc2ccccc2)n1, 385.8
- C-C: [CH2]c1nccc(OC(C)=O)n1 + phenyl radical ([c]1ccccc1), 390.2
- C-O: CC([O])=O + [c]1ccnc(Cc2ccccc2)n1, 409.9
- C-H: [CH2]C(=O)Oc1ccnc(Cc2ccccc2)n1 + hydrogen atom ([H]), 411.9
- C-H: CC(=O)Oc1c[c]nc(Cc2ccccc2)n1 + hydrogen atom ([H]), 448.4
- C-H: CC(=O)Oc1ccnc(Cc2c[c]ccc2)n1 + hydrogen atom ([H]), 470.7
- C-H: CC(=O)Oc1ccnc(Cc2cc[c]cc2)n1 + hydrogen atom ([H]), 471.2
- C-H: CC(=O)Oc1ccnc(Cc2[c]cccc2)n1 + hydrogen atom ([H]), 472.9
- C-H: CC(=O)Oc1[c]cnc(Cc2ccccc2)n1 + hydrogen atom ([H]), 480.1

CC(=O)CSSCC(F)F

- C-S: [CH2]C(C)=O + FC(F)CS[S], 224.1
- C-S: CC(=O)CS[S] + [CH2]C(F)F, 255.0
- S-S: CC(=O)C[S] + FC(F)C[S], 276.9
- C-C: acetyl radical (C[C]=O) + [CH2]SSCC(F)F, 323.6
- C-C: methyl radical ([CH3]) + O=[C]CSSCC(F)F, 354.0
- C-H: CC(=O)[CH]SSCC(F)F + hydrogen atom ([H]), 365.4
- C-C: [CH2]SSCC(C)=O + F[CH]F, 372.3
- C-H: CC(=O)CSS[CH]C(F)F + hydrogen atom ([H]), 401.6
- C-H: [CH2]C(=O)CSSCC(F)F + hydrogen atom ([H]), 402.2
- C-H: CC(=O)CSSC[C](F)F + hydrogen atom ([H]), 420.8
- C-F: CC(=O)CSSC[CH]F + fluorine atom ([F]), 496.5

O=[N+]([O-])c1ccc(C2OC2Cl)cc1

- C-N: O=[N+][O-] + ClC1OC1c1cc[c]cc1, 306.0
- C-Cl: O=[N+]([O-])c1ccc(C2[CH]O2)cc1 + chlorine atom ([Cl]), 372.0
- C-H: O=[N+]([O-])c1ccc([C]2OC2Cl)cc1 + hydrogen atom ([H]), 404.9
- C-H: O=[N+]([O-])c1ccc(C2O[C]2Cl)cc1 + hydrogen atom ([H]), 427.8
- C-C: O=[N+]([O-])c1cc[c]cc1 + ClC1[CH]O1, 461.7
- C-H: O=[N+]([O-])c1c[c]c(C2OC2Cl)cc1 + hydrogen atom ([H]), 476.8
- C-H: O=[N+]([O-])c1[c]cc(C2OC2Cl)cc1 + hydrogen atom ([H]), 484.8

CC(=O)Nc1ccc2c(c1)C(N)NC(C(O)c1ncon1)C2

- C-N: CC(=O)Nc1ccc2c(c1)[CH]NC(C(O)c1ncon1)C2 + amino radical ([NH2]), 293.9
- C-C: CC(=O)Nc1ccc2c(c1)C(N)N[CH]C2 + O[CH]c1ncon1, 301.7
- C-H: CC(=O)Nc1ccc2c(c1)[C](N)NC(C(O)c1ncon1)C2 + hydrogen atom ([H]), 321.6
- C-N: acetyl radical (C[C]=O) + [NH]c1ccc2c(c1)C(N)NC(C(O)c1ncon1)C2, 346.5
- C-H: CC(=O)Nc1ccc2c(c1)C(N)NC(C(O)c1ncon1)[CH]2 + hydrogen atom ([H]), 359.9
- C-H: CC(=O)Nc1ccc2c(c1)C(N)NC([C](O)c1ncon1)C2 + hydrogen atom ([H]), 361.8
- C-C: methyl radical ([CH3]) + NC1NC(C(O)c2ncon2)Cc2ccc(N[C]=O)cc21, 367.5
- C-O: CC(=O)Nc1ccc2c(c1)C(N)NC([CH]c1ncon1)C2 + hydroxyl radical ([OH]), 371.9
- C-H: CC(=O)Nc1ccc2c(c1)C(N)N[C](C(O)c1ncon1)C2 + hydrogen atom ([H]), 388.4
- N-H: CC(=O)[N]c1ccc2c(c1)C(N)NC(C(O)c1ncon1)C2 + hydrogen atom ([H]), 402.1
- N-H: CC(=O)Nc1ccc2c(c1)C(N)[N]C(C(O)c1ncon1)C2 + hydrogen atom ([H]), 402.4
- C-H: [CH2]C(=O)Nc1ccc2c(c1)C(N)NC(C(O)c1ncon1)C2 + hydrogen atom ([H]), 416.7
- N-H: CC(=O)Nc1ccc2c(c1)C([NH])NC(C(O)c1ncon1)C2 + hydrogen atom ([H]), 429.1
- C-C: CC(=O)Nc1ccc2c(c1)C(N)NC([CH]O)C2 + [c]1ncon1, 449.2
- O-H: CC(=O)Nc1ccc2c(c1)C(N)NC(C([O])c1ncon1)C2 + hydrogen atom ([H]), 455.1
- C-N: CC([NH])=O + NC1NC(C(O)c2ncon2)Cc2cc[c]cc21, 460.4
- C-H: CC(=O)Nc1c[c]c2c(c1)C(N)NC(C(O)c1ncon1)C2 + hydrogen atom ([H]), 470.5
- C-H: CC(=O)Nc1[c]c2c(cc1)CC(C(O)c1ncon1)NC2N + hydrogen atom ([H]), 470.8
- C-H: CC(=O)Nc1[c]cc2c(c1)C(N)NC(C(O)c1ncon1)C2 + hydrogen atom ([H]), 475.0
- C-H: CC(=O)Nc1ccc2c(c1)C(N)NC(C(O)c1n[c]on1)C2 + hydrogen atom ([H]), 496.9

CC(=O)Nc1coc(Cc2ccccc2)n1

- C-H: CC(=O)Nc1coc([CH]c2ccccc2)n1 + hydrogen atom ([H]), 332.0
- C-N: acetyl radical (C[C]=O) + [NH]c1coc(Cc2ccccc2)n1, 344.5
- C-C: [CH2]c1nc(NC(C)=O)co1 + phenyl radical ([c]1ccccc1), 373.9
- C-C: methyl radical ([CH3]) + O=[C]Nc1coc(Cc2ccccc2)n1, 376.6
- N-H: CC(=O)[N]c1coc(Cc2ccccc2)n1 + hydrogen atom ([H]), 403.6
- C-H: [CH2]C(=O)Nc1coc(Cc2ccccc2)n1 + hydrogen atom ([H]), 409.1
- C-C: CC(=O)Nc1co[c]n1 + benzyl radical ([CH2]c1ccccc1), 420.4
- C-H: CC(=O)Nc1coc(Cc2c[c]ccc2)n1 + hydrogen atom ([H]), 471.2
- C-H: CC(=O)Nc1coc(Cc2[c]cccc2)n1 + hydrogen atom ([H]), 471.9
- C-H: CC(=O)Nc1coc(Cc2cc[c]cc2)n1 + hydrogen atom ([H]), 472.5
- C-N: CC([NH])=O + [c]1coc(Cc2ccccc2)n1, 497.9
- C-H: CC(=O)Nc1[c]oc(Cc2ccccc2)n1 + hydrogen atom ([H]), 516.6

CC(C)CC(=O)NCCO

- C-C: [CH2]NC(=O)CC(C)C + [CH2]O, 344.9
- C-C: isopropyl radical (C[CH]C) + [CH2]C(=O)NCCO, 356.4
- C-C: methyl radical ([CH3]) + C[CH]CC(=O)NCCO, 370.5
- C-C: [CH2]C(C)C + O=[C]NCCO, 374.1
- C-H: CC(C)CC(=O)NC[CH]O + hydrogen atom ([H]), 385.6
- C-H: CC(C)CC(=O)N[CH]CO + hydrogen atom ([H]), 393.3
- C-H: CC(C)[CH]C(=O)NCCO + hydrogen atom ([H]), 395.7
- C-O: [CH2]CNC(=O)CC(C)C + hydroxyl radical ([OH]), 405.0
- C-H: C[C](C)CC(=O)NCCO + hydrogen atom ([H]), 405.3
- C-N: CC(C)C[C]=O + [NH]CCO, 406.1
- C-N: CC(C)CC([NH])=O + [CH2]CO, 412.0
- C-H: [CH2]C(C)CC(=O)NCCO + hydrogen atom ([H]), 425.9
- O-H: CC(C)CC(=O)NCC[O] + hydrogen atom ([H]), 442.5
- N-H: CC(C)CC(=O)[N]CCO + hydrogen atom ([H]), 449.8

CSCC#CCC(N)=O

- C-S: C[S] + [CH2]C#CCC(N)=O, 258.8
- C-S: methyl radical ([CH3]) + NC(=O)CC#CC[S], 315.4
- C-C: [CH2]C#CCSC + N[C]=O, 323.0
- C-H: CS[CH]C#CCC(N)=O + hydrogen atom ([H]), 352.5
- C-H: CSCC#C[CH]C(N)=O + hydrogen atom ([H]), 360.5
- C-H: [CH2]SCC#CCC(N)=O + hydrogen atom ([H]), 394.4
- C-N: CSCC#CC[C]=O + amino radical ([NH2]), 424.7
- N-H: CSCC#CCC([NH])=O + hydrogen atom ([H]), 482.8
- C-C: [CH2]SC + [C]#CCC(N)=O, 491.2
- C-C: [C]#CCSC + [CH2]C(N)=O, 514.0